## Conformers of CC[C@@H]1C[C@H](OC)[C@@H](Cl)CC[C@@H]1OC, computed (gas phase, atoms numbered as in the SMILES, hydrogens last, ±0.1 kcal/mol)

conformer  shape                                                    ΔE (kcal/mol)
1          C1-C2-C3-C4 180°; C4-C5-O6-C7 84°; C11-C12-O13-C14 67°   0.00
2          C1-C2-C3-C4 179°; C4-C5-O6-C7 167°; C11-C12-O13-C14 69°  0.86
3          C1-C2-C3-C4 -180°; C4-C5-O6-C7 90°; C11-C12-O13-C14 69°  1.12
4          C1-C2-C3-C4 -72°; C4-C5-O6-C7 89°; C11-C12-O13-C14 67°   1.41